## Conformers (computed, isolated molecules, atoms numbered as in the SMILES, hydrogens last, from a machine-learned potential, ±0.1 kcal/mol)

### CC#C[C@H]1C=C[C@H](c2ccc(OC)cc2)C=C1

conformer: shape, ΔE (kcal/mol)
- 1: C6-C7-C8-C9 119°; C10-C11-O12-C13 0°, 0.00
- 2: C6-C7-C8-C9 120°; C10-C11-O12-C13 -1°, 0.01
- 3: C6-C7-C8-C9 -63°; C10-C11-O12-C13 180°, 0.02
- 4: C6-C7-C8-C9 108°; C10-C11-O12-C13 179°, 0.15

### CC(=O)[C@H]1C=C[C@@H](C(F)(F)F)C=C1

- 1: C1-C2-C4-C5 -43°; C6-C7-C8-F9 -177°, 0.00
- 2: C1-C2-C4-C5 44°; C6-C7-C8-F9 -57°, 1.47
- 3: C1-C2-C4-C5 165°; C6-C7-C8-F9 -57°, 1.98

### CC(=O)[C@H]1C=C[C@H](C(F)(F)F)C=C1

- 1: C1-C2-C4-C5 -55°; C6-C7-C8-F9 58°, 0.00
- 2: C1-C2-C4-C5 160°; C6-C7-C8-F9 -64°, 0.72

### CC(=O)[C@H]1C=C[C@@H](C)C=C1

- 1: C1-C2-C4-C5 -50°, 0.00
- 2: C1-C2-C4-C5 74°, 1.29

### CC(=O)[C@H]1C=C[C@H](C)C=C1

- 1: C1-C2-C4-C5 -46°, 0.00
- 2: C1-C2-C4-C5 73°, 1.39

### CC(=O)[C@H]1C=C[C@H](CO)C=C1

- 1: C1-C2-C4-C5 -46°; C6-C7-C8-O9 -60°; C7-C8-O9-H21 -49°, 0.00
- 2: C1-C2-C4-C5 -47°; C6-C7-C8-O9 63°; C7-C8-O9-H21 -177°, 0.31
- 3: C1-C2-C4-C5 -56°; C6-C7-C8-O9 62°; C7-C8-O9-H21 -78°, 0.76
- 4: C1-C2-C4-C5 163°; C6-C7-C8-O9 -63°; C7-C8-O9-H21 48°, 0.97
- 5: C1-C2-C4-C5 -57°; C6-C7-C8-O9 -62°; C7-C8-O9-H21 -179°, 1.80